Calculated vibrations (gas phase, harmonic):

C[C@](F)(CO)[C@H]1[C@@H]2NCC[C@@H]2CC[C@@H]1Br, C11H19BrFNO

Vibrational wavenumbers, cm⁻¹: 44, 64, 91, 122, 168, 187, 188, 213, 224, 244, 259, 296, 323, 350, 382, 414, 437, 455, 500, 527, 548, 614, 619, 661, 721, 761, 799, 828, 870, 906, 913, 922, 931, 955, 957, 964, 980, 1001, 1027, 1056, 1070, 1082, 1105, 1122, 1130, 1138, 1155, 1160, 1178, 1209, 1225, 1240, 1255, 1266, 1276, 1298, 1319, 1326, 1328, 1350, 1358, 1364, 1374, 1386, 1394, 1402, 1404, 1422, 1457, 1477, 1489, 1492, 1498, 1503, 1504, 1513, 1522, 3014, 3028, 3030, 3040, 3043, 3053, 3056, 3071, 3083, 3089, 3096, 3100, 3106, 3120, 3136, 3140, 3153, 3495, 3570
Zero-point energy: 186.9 kcal/mol
Entropy at 298.15 K (vibrations below 60 cm^-1 counted as 60): 499.3 J/(mol K)
Rotational constants (GHz): 0.524, 0.427, 0.302

CC(C)c1cccc(S(=O)(=O)NCC=O)c1, C11H15NO3S

Vibrational wavenumbers, cm⁻¹: 20, 26, 41, 65, 105, 128, 132, 163, 221, 231, 236, 236, 267, 270, 318, 329, 348, 378, 444, 457, 492, 520, 569, 579, 621, 647, 696, 710, 714, 731, 816, 822, 896, 914, 917, 932, 935, 945, 976, 1003, 1014, 1070, 1094, 1111, 1129, 1142, 1158, 1180, 1189, 1205, 1253, 1254, 1309, 1341, 1346, 1350, 1370, 1401, 1404, 1407, 1423, 1458, 1467, 1485, 1494, 1498, 1509, 1511, 1522, 1625, 1648, 1782, 2960, 3030, 3033, 3035, 3040, 3094, 3105, 3111, 3118, 3120, 3179, 3186, 3197, 3213, 3530
Zero-point energy: 157.2 kcal/mol
Entropy at 298.15 K (vibrations below 60 cm^-1 counted as 60): 536.0 J/(mol K)
Rotational constants (GHz): 0.771, 0.332, 0.302

C/N=C(/C[C@H]1CO1)OC(F)(F)F, C6H8F3NO2

Vibrational wavenumbers, cm⁻¹: 27, 50, 56, 67, 96, 129, 174, 235, 245, 302, 375, 408, 434, 489, 533, 578, 629, 668, 719, 810, 840, 880, 901, 965, 1009, 1061, 1085, 1114, 1125, 1138, 1161, 1180, 1186, 1214, 1258, 1284, 1295, 1296, 1373, 1444, 1460, 1483, 1496, 1515, 1540, 1777, 3042, 3061, 3110, 3111, 3114, 3151, 3171, 3212
Zero-point energy: 91.6 kcal/mol
Entropy at 298.15 K (vibrations below 60 cm^-1 counted as 60): 466.0 J/(mol K)
Rotational constants (GHz): 1.340, 0.603, 0.468